Conformers (computed, isolated molecules, atoms numbered as in the SMILES, hydrogens last, ±0.1 kcal/mol)

CSc1ccc(CO)cc1

conformer	shape	energy above the lowest (kcal/mol)
1	C1-S2-C3-C4 0°; C5-C6-C7-O8 55°; C6-C7-O8-H18 53°	0.00
2	C1-S2-C3-C4 -179°; C5-C6-C7-O8 144°; C6-C7-O8-H18 -58°	0.03
3	C1-S2-C3-C4 56°; C5-C6-C7-O8 -30°; C6-C7-O8-H18 171°	1.82
4	C1-S2-C3-C4 59°; C5-C6-C7-O8 157°; C6-C7-O8-H18 172°	1.88

C=C[C@@H](N/C=C\c1cccs1)C(=O)O

conformer	shape	energy above the lowest (kcal/mol)
1	C1-C2-C3-N4 123°; C2-C3-N4-C5 -58°; C3-N4-C5-C6 166°; C5-C6-C7-C8 -170°; C2-C3-C12-O13 -95°	0.00
2	C1-C2-C3-N4 -2°; C2-C3-N4-C5 -73°; C3-N4-C5-C6 156°; C5-C6-C7-C8 28°; C2-C3-C12-O13 78°	0.37
3	C1-C2-C3-N4 134°; C2-C3-N4-C5 -163°; C3-N4-C5-C6 -144°; C5-C6-C7-C8 41°; C2-C3-C12-O13 -89°	1.31
4	C1-C2-C3-N4 126°; C2-C3-N4-C5 -176°; C3-N4-C5-C6 -153°; C5-C6-C7-C8 -30°; C2-C3-C12-O13 116°	1.42
5	C1-C2-C3-N4 119°; C2-C3-N4-C5 -64°; C3-N4-C5-C6 -160°; C5-C6-C7-C8 170°; C2-C3-C12-O13 15°	1.62